Heats of reaction (computed, gas phase, 298.15 K, machine-learned potential, ±0.8 kcal/mol)

| reaction | type | heat of reaction (kcal/mol) |
| --- | --- | --- |
| CC(=O)CC(NC(C)=O)OC(C)=O + C (methane) ⇌ CC=O (acetaldehyde) + CCC(NC(C)=O)OC(C)=O | exchange of groups with methane | 10.2 |
| CC(=O)CC(NC(C)=O)OC(C)=O + [H][H] (hydrogen) ⇌ CC(=O)NC(CC(C)O)OC(C)=O | hydrogenation of the C=O bond | -14.6 |
| CC(=O)CC(NC(C)=O)OC(C)=O + CO (methanol) ⇌ COC(C)(O)CC(NC(C)=O)OC(C)=O | addition of methanol to the carbonyl group | -7.0 |
| CC(=O)CC(NC(C)=O)OC(C)=O + C#N (hydrogen cyanide) ⇌ CC(=O)NC(CC(C)(O)C#N)OC(C)=O | addition of hydrogen cyanide to the carbonyl group | -8.2 |
| CC(=O)CC(NC(C)=O)OC(C)=O + O (water) ⇌ CC(=O)NC(CC(C)(O)O)OC(C)=O | hydration of the carbonyl group | -5.7 |
| CC(=O)CC(NC(C)=O)OC(C)=O + ClCl (chlorine) ⇌ CC(=O)CC(Cl)(NC(C)=O)OC(C)=O + Cl (hydrogen chloride) | chlorination of a saturated carbon | -23.0 |
| CC(=O)CC(NC(C)=O)OC(C)=O + NO (hydroxylamine) ⇌ CC(=O)NC(CC(C)=NO)OC(C)=O + O (water) | oxime formation | -11.0 |
| CC(=O)CC(NC(C)=O)OC(C)=O + O (water) ⇌ CC(=O)CC(N)OC(C)=O + CC(=O)O (acetic acid) | hydrolysis of the C(=O)-N bond | 2.6 |
| CC(=O)OC1CCCC1CN + ClCl (chlorine) ⇌ NCC1CCCC1OC(=O)CCl + Cl (hydrogen chloride) | chlorination of a saturated carbon | -23.2 |
| CC(=O)OC1CCCC1CN + C (methane) ⇌ CC(=O)OC1CCCC1C + CN (methylamine) | exchange of groups with methane | 5.7 |
| CC(=O)OC1CCCC1CN + ClCl (chlorine) ⇌ CC(=O)OC1(Cl)CCCC1CN + Cl (hydrogen chloride) | chlorination of a saturated carbon | -28.0 |
| CC(=O)OC1CCCC1CN + O (water) ⇌ CC(=O)O (acetic acid) + NCC1CCCC1O | hydrolysis of the C(=O)-O bond | 3.0 |
| COC1(S(C)(=O)=O)CCCCC(C=O)N1 + CN (methylamine) ⇌ CN=CC1CCCCC(OC)(S(C)(=O)=O)N1 + O (water) | imine formation with methylamine | -3.5 |
| COC1(S(C)(=O)=O)CCCCC(C=O)N1 + [H][H] (hydrogen) ⇌ COC1(S(C)(=O)=O)CCCCC(CO)N1 | hydrogenation of the C=O bond | -15.9 |
| COC1(S(C)(=O)=O)CCCCC(C=O)N1 + OO (hydrogen peroxide) ⇌ COC1(S(C)(=O)=O)CCCCC(C(=O)O)N1 + O (water) | oxidation of the C(=O)-H group with hydrogen peroxide | -88.0 |
| COC1(S(C)(=O)=O)CCCCC(C=O)N1 + C (methane) ⇌ C=O (formaldehyde) + COC1(S(C)(=O)=O)CCCCC(C)N1 | exchange of groups with methane | 13.0 |
| COC1(S(C)(=O)=O)CCCCC(C=O)N1 + NO (hydroxylamine) ⇌ COC1(S(C)(=O)=O)CCCCC(C=NO)N1 + O (water) | oxime formation | -12.3 |
| COC1(S(C)(=O)=O)CCCCC(C=O)N1 + CO (methanol) ⇌ COC(O)C1CCCCC(OC)(S(C)(=O)=O)N1 | addition of methanol to the carbonyl group | -8.3 |
| COC1(S(C)(=O)=O)CCCCC(C=O)N1 + ClCl (chlorine) ⇌ COC1(S(C)(=O)=O)CCC(Cl)CC(C=O)N1 + Cl (hydrogen chloride) | chlorination of a saturated carbon | -29.9 |
| COC1(S(C)(=O)=O)CCCCC(C=O)N1 + O (water) ⇌ COC1(S(C)(=O)=O)CCCCC(C(O)O)N1 | hydration of the carbonyl group | -5.7 |
| CC(=O)OC(C)CP(C)C + O (water) ⇌ CC(=O)O (acetic acid) + CC(O)CP(C)C | hydrolysis of the C(=O)-O bond | 3.3 |
| CC(=O)OC(C)CP(C)C + C (methane) ⇌ CC (ethane) + CC(CP(C)C)OC=O | exchange of groups with methane | 9.9 |
| CC(=O)OC(C)CP(C)C + ClCl (chlorine) ⇌ CC(=O)OC(C)C(Cl)P(C)C + Cl (hydrogen chloride) | chlorination of a saturated carbon | -28.5 |
| CC(=O)OC(C)CP(C)C + ClCl (chlorine) ⇌ CC(=O)OC(CCl)CP(C)C + Cl (hydrogen chloride) | chlorination of a saturated carbon | -27.3 |
| CC(=O)OC(C)CP(C)C + C (methane) ⇌ CCOC(C)=O (ethyl acetate) + CCP(C)C | exchange of groups with methane | 6.6 |
| C=CCC(=O)N(C)CC#N + Cl (hydrogen chloride) ⇌ CC(Cl)CC(=O)N(C)CC#N | addition of hydrogen chloride to the C=C bond | -18.1 |
| C=CCC(=O)N(C)CC#N + O (water) ⇌ C=CCC(=O)O + CNCC#N | hydrolysis of the C(=O)-N bond | 3.6 |
| C=CCC(=O)N(C)CC#N + C (methane) ⇌ C=CC (propene) + CC(=O)N(C)CC#N | exchange of groups with methane | 1.5 |
| C=CCC(=O)N(C)CC#N + C (methane) ⇌ C=CCC(=O)N(C)C + CC#N (acetonitrile) | exchange of groups with methane | 0.1 |
| C=CCC(=O)N(C)CC#N + ClCl (chlorine) ⇌ C=CCC(=O)N(CCl)CC#N + Cl (hydrogen chloride) | chlorination of a saturated carbon | -30.4 |
| C=CCC(=O)N(C)CC#N + C=CC=C (1,3-butadiene) ⇌ CN(CC#N)C(=O)CC1CC=CCC1 | Diels-Alder reaction with 1,3-butadiene | -40.6 |
| C=CCC(=O)N(C)CC#N + ClCl (chlorine) ⇌ C=CC(Cl)C(=O)N(C)CC#N + Cl (hydrogen chloride) | chlorination of a saturated carbon | -25.6 |
| C=CCC(=O)N(C)CC#N + O (water) ⇌ CN(CC#N)C(=O)CCCO | addition of water to the C=C bond | -10.9 |
| COC(=O)c1ccnc(NC(C)=O)n1 + O[N+](=O)[O-] (nitric acid) ⇌ COC(=O)c1cc([N+](=O)[O-])nc(NC(C)=O)n1 + O (water) | nitration of the aromatic ring with nitric acid | -25.4 |
| COC(=O)c1ccnc(NC(C)=O)n1 + ClCl (chlorine) ⇌ CC(=O)Nc1nccc(C(=O)OCCl)n1 + Cl (hydrogen chloride) | chlorination of a saturated carbon | -27.4 |
| COC(=O)c1ccnc(NC(C)=O)n1 + ClCl (chlorine) ⇌ COC(=O)c1nc(NC(C)=O)ncc1Cl + Cl (hydrogen chloride) | chlorination of the aromatic ring | -22.7 |
| COC(=O)c1ccnc(NC(C)=O)n1 + O[N+](=O)[O-] (nitric acid) ⇌ COC(=O)c1nc(NC(C)=O)ncc1[N+](=O)[O-] + O (water) | nitration of the aromatic ring with nitric acid | -21.6 |
| COC(=O)c1ccnc(NC(C)=O)n1 + O (water) ⇌ CC(=O)Nc1nccc(C(=O)O)n1 + CO (methanol) | hydrolysis of the C(=O)-O bond | 3.9 |
| COC(=O)c1ccnc(NC(C)=O)n1 + C (methane) ⇌ CC (ethane) + COC(=O)c1ccnc(NC=O)n1 | exchange of groups with methane | 7.4 |
| COC(=O)c1ccnc(NC(C)=O)n1 + O (water) ⇌ CC(=O)O (acetic acid) + COC(=O)c1ccnc(N)n1 | hydrolysis of the C(=O)-N bond | -2.6 |
| COC(=O)c1ccnc(NC(C)=O)n1 + ClCl (chlorine) ⇌ COC(=O)c1ccnc(NC(=O)CCl)n1 + Cl (hydrogen chloride) | chlorination of a saturated carbon | -24.0 |